# Enthalpies of homolysis of NCCC(O)CCO (calculated, isolated molecules, 298.15 K, ±1.9 kJ/mol)

bond: radicals formed; enthalpy of homolysis (kJ/mol)
C-C: [CH2]N + [CH2]C(O)CCO; 360
C-C: NCC[CH]O + [CH2]CO; 362
C-N: amino radical ([NH2]) + [CH2]CC(O)CCO; 367
C-C: [CH2]CN + O[CH]CCO; 370
C-C: [CH2]C(O)CCN + [CH2]O; 372
C-H: NCCC(O)C[CH]O + hydrogen atom ([H]); 385
C-H: N[CH]CC(O)CCO + hydrogen atom ([H]); 392
C-O: [CH2]CC(O)CCN + hydroxyl radical ([OH]); 400
C-O: NCC[CH]CCO + hydroxyl radical ([OH]); 401
C-H: NCC[C](O)CCO + hydrogen atom ([H]); 401
C-H: NC[CH]C(O)CCO + hydrogen atom ([H]); 417
N-H: [NH]CCC(O)CCO + hydrogen atom ([H]); 421
C-H: NCCC(O)[CH]CO + hydrogen atom ([H]); 422
O-H: NCCC(O)CC[O] + hydrogen atom ([H]); 442
O-H: NCCC([O])CCO + hydrogen atom ([H]); 451